**Reaction thermochemistry (calculated, isolated molecules, 298.15 K, from a machine-learned potential, ±0.03 eV)**

reaction	heat of reaction (eV)
CCCC=CC(O)(O)CCN → CCCC=CC(=O)CCN + O (water)	0.211
CS(=O)(=O)C(OC(=O)C[SiH3])C(Br)CBr → C=CC(OC(=O)C[SiH3])S(C)(=O)=O + BrBr (bromine)	1.083
C#Cc1ccc(C(O)OC)c(SC)c1 → C#Cc1ccc(C=O)c(SC)c1 + CO (methanol)	0.462